## Electron affinities of radicals, calculated (isolated molecules, 298.15 K, ±2 kJ/mol)

radical	anion	electron affinity (kJ/mol)
[O]C(=O)c1cccc(CCO)c1	O=C([O-])c1cccc(CCO)c1	360
[O]CCc1cccc(C(=O)O)c1	O=C(O)c1cccc(CC[O-])c1	221
CC[CH]C(=O)Nc1cccc(SC)c1	CC[CH-]C(=O)Nc1cccc(SC)c1	183
CCCC(=O)[N]c1cccc(SC)c1	CCCC(=O)[N-]c1cccc(SC)c1	271